Relaxed molecules, calculated positions (Å). Atoms in the order of the SMILES, hydrogens last

C=C(C)/C(O)=C/C(=O)CCOC:

26
C=C(C)/C(O)=C/C(=O)CCOC
C 0.722 -3.902 1.322
C -0.010 -2.783 1.274
C -0.973 -2.407 2.361
C 0.128 -1.879 0.121
O 0.994 -2.265 -0.807
C -0.576 -0.711 -0.001
C -0.385 0.146 -1.141
O 0.410 -0.133 -2.053
C -1.182 1.427 -1.246
C -0.261 2.612 -1.442
O 0.491 2.762 -0.258
C 1.459 3.777 -0.385
H 0.638 -4.578 2.161
H 1.410 -4.152 0.529
H -0.963 -3.162 3.142
H -1.989 -2.324 1.977
H -0.710 -1.448 2.807
H 0.982 -1.551 -1.500
H -1.265 -0.414 0.771
H -1.838 1.335 -2.114
H -1.798 1.578 -0.361
H -0.838 3.521 -1.643
H 0.403 2.424 -2.293
H 2.165 3.549 -1.188
H 0.993 4.745 -0.591
H 1.996 3.832 0.558

Bonds of each atom but hydrogen, with their lengths:
C1: C2 1.338, H13 1.081, H14 1.079
C2: C1 1.338, C3 1.500, C4 1.472
C3: C2 1.500, H15 1.086, H16 1.089, H17 1.090
C4: C2 1.472, O5 1.327, C6 1.369
O5: C4 1.327, H18 0.995
C6: C4 1.369, C7 1.439, H19 1.077
C7: C6 1.439, O8 1.242, C9 1.512
O8: C7 1.242
C9: C7 1.512, C10 1.514, H20 1.092, H21 1.089
C10: C9 1.514, O11 1.411, H22 1.095, H23 1.096
O11: C10 1.411, C12 1.408
C12: O11 1.408, H24 1.093, H25 1.094, H26 1.087

Angles: C1–C2–C3 122°, C1–C2–C4 119°, C3–C2–C4 118°, C2–C4–O5 116°, C2–C4–C6 123°, O5–C4–C6 121°, C4–C6–C7 121°, C6–C7–O8 122°, C6–C7–C9 119°, O8–C7–C9 118°, C7–C9–C10 111°, C9–C10–O11 107°, C10–O11–C12 112°

C4=C6 Z: O5 and C7 on the same side

C=C(CF)CO/C=C\CCO:

24
C=C(CF)CO/C=C\CCO
C 0.064 -3.249 0.076
C 0.567 -2.053 0.380
C 0.301 -1.402 1.699
F 1.515 -1.036 2.286
C 1.406 -1.283 -0.598
O 0.798 -0.034 -0.929
C 1.183 1.033 -0.161
C 0.519 2.186 -0.200
C -0.713 2.407 -1.026
C -1.987 1.941 -0.332
O -1.957 0.558 -0.010
H 0.217 -3.692 -0.898
H -0.517 -3.812 0.794
H -0.205 -2.086 2.378
H -0.290 -0.495 1.581
H 2.402 -1.103 -0.191
H 1.502 -1.838 -1.528
H 2.053 0.871 0.461
H 0.889 2.982 0.430
H -0.819 3.466 -1.264
H -0.623 1.875 -1.976
H -2.124 2.479 0.607
H -2.846 2.156 -0.974
H -1.335 0.131 -0.608

Bonds of each atom but hydrogen, with their lengths:
C1: C2 1.333, H12 1.081, H13 1.082
C2: C1 1.333, C3 1.495, C5 1.501
C3: C2 1.495, F4 1.397, H14 1.089, H15 1.089
F4: C3 1.397
C5: C2 1.501, O6 1.428, H16 1.091, H17 1.087
O6: C5 1.428, C7 1.370
C7: O6 1.370, C8 1.331, H18 1.082
C8: C7 1.331, C9 1.500, H19 1.080
C9: C8 1.500, C10 1.524, H20 1.091, H21 1.093
C10: C9 1.524, O11 1.420, H22 1.091, H23 1.094
O11: C10 1.420, H24 0.963

Angles: C1–C2–C3 122°, C1–C2–C5 122°, C3–C2–C5 117°, C2–C3–F4 109°, C2–C5–O6 111°, C5–O6–C7 116°, O6–C7–C8 121°, C7–C8–C9 124°, C8–C9–C10 113°, C9–C10–O11 113°

C7=C8 Z: O6 and C9 on the same side